Calculated enthalpies of homolysis (isolated molecules, 298.15 K, some bonds left out, ±0.5 kcal/mol)

CSC1CC(S(C)(=O)=O)OC1=O

bond,radicals formed,enthalpy of homolysis (kcal/mol)
C-H,[CH2]S(=O)(=O)C1CC(SC)C(=O)O1 + [H] (hydrogen atom),104.9
C-H,CSC1[CH]C(S(C)(=O)=O)OC1=O + [H] (hydrogen atom),98.7
C-H,CSC1C[C](S(C)(=O)=O)OC1=O + [H] (hydrogen atom),98.5
C-H,[CH2]SC1CC(S(C)(=O)=O)OC1=O + [H] (hydrogen atom),95.3
C-H,CS[C]1CC(S(C)(=O)=O)OC1=O + [H] (hydrogen atom),84.1
C-S,[CH3] (methyl radical) + CS(=O)(=O)C1CC([S])C(=O)O1,76.3
C-S,CSC1CC([S](=O)=O)OC1=O + [CH3] (methyl radical),73.1
C-S,CSC1C[CH]OC1=O + C[S](=O)=O,68.4
C-S,C[S] + CS(=O)(=O)C1C[CH]C(=O)O1,67.1

CC(=O)Nc1csc(CN)n1

bond,radicals formed,enthalpy of homolysis (kcal/mol)
C-H,CC(=O)Nc1[c]sc(CN)n1 + [H] (hydrogen atom),119.4
C-N,CC([NH])=O + NCc1n[c]cs1,114.9
N-H,CC(=O)Nc1csc(C[NH])n1 + [H] (hydrogen atom),100.6
N-H,CC(=O)[N]c1csc(CN)n1 + [H] (hydrogen atom),97.9
C-H,[CH2]C(=O)Nc1csc(CN)n1 + [H] (hydrogen atom),97.8
C-C,CC(=O)Nc1cs[c]n1 + [CH2]N,97.1
C-C,[CH3] (methyl radical) + NCc1nc(N[C]=O)cs1,89.4
C-N,C[C]=O (acetyl radical) + [NH]c1csc(CN)n1,82.5
C-H,CC(=O)Nc1csc([CH]N)n1 + [H] (hydrogen atom),76.2
C-N,[CH2]c1nc(NC(C)=O)cs1 + [NH2] (amino radical),71.3

COC(=O)C1CN(Br)CCO1

bond,radicals formed,enthalpy of homolysis (kcal/mol)
C-O,C[O] (methoxy radical) + O=[C]C1CN(Br)CCO1,99.9
C-H,[CH2]OC(=O)C1CN(Br)CCO1 + [H] (hydrogen atom),99.8
C-H,COC(=O)C1CN(Br)C[CH]O1 + [H] (hydrogen atom),98.0
C-O,[CH3] (methyl radical) + [O]C(=O)C1CN(Br)CCO1,88.8
C-C,CO[C]=O + BrN1C[CH]OCC1,88.6
Br-N,COC(=O)C1C[N]CCO1 + [Br] (bromine atom),48.2

CS(=O)CC(=O)S

bond,radicals formed,enthalpy of homolysis (kcal/mol)
C-H,[CH2]S(=O)CC(=O)S + [H] (hydrogen atom),101.9
C-H,CS(=O)[CH]C(=O)S + [H] (hydrogen atom),95.3
S-H,CS(=O)CC(=O)[S] + [H] (hydrogen atom),88.6
C-C,[CH2]S(C)=O + O=[C]S,80.5
C-S,CS(=O)C[C]=O + [SH] (sulfanyl radical),75.9
C-S,[CH3] (methyl radical) + O=[S]CC(=O)S,56.4
C-S,C[S]=O + [CH2]C(=O)S,48.6

CC(=O)c1cccc(NC[N+](=O)[O-])c1

bond,radicals formed,enthalpy of homolysis (kcal/mol)
C-H,CC(=O)c1c[c]cc(NC[N+](=O)[O-])c1 + [H] (hydrogen atom),113.1
C-H,CC(=O)c1[c]ccc(NC[N+](=O)[O-])c1 + [H] (hydrogen atom),113.1
C-H,CC(=O)c1cc[c]c(NC[N+](=O)[O-])c1 + [H] (hydrogen atom),112.7
C-H,CC(=O)c1[c]c(NC[N+](=O)[O-])ccc1 + [H] (hydrogen atom),111.9
C-N,CC(=O)c1c[c]ccc1 + [NH]C[N+](=O)[O-],101.9
C-C,C[C]=O (acetyl radical) + O=[N+]([O-])CNc1c[c]ccc1,98.1
C-H,[CH2]C(=O)c1cccc(NC[N+](=O)[O-])c1 + [H] (hydrogen atom),96.6
N-H,CC(=O)c1cccc([N]C[N+](=O)[O-])c1 + [H] (hydrogen atom),93.5
C-C,[CH3] (methyl radical) + O=[C]c1cccc(NC[N+](=O)[O-])c1,85.5
C-H,CC(=O)c1cccc(N[CH][N+](=O)[O-])c1 + [H] (hydrogen atom),83.3
C-N,CC(=O)c1cccc([NH])c1 + [CH2][N+](=O)[O-],76.3
C-N,[CH2]Nc1cccc(C(C)=O)c1 + O=[N+][O-],54.4